C50 fullerenes with a closed shell (from a machine-learned potential, ±0.17 eV), calculated:

cage         pairs of pentagons that share an edge  roundness (shortest over longest axis)  energy above the lowest C50 cage with a closed shell (eV)
C50 no. 271  5                                      0.86                                    0.00
C50 no. 98   8                                      0.69                                    3.28
C50 no. 144  9                                      0.79                                    3.84
C50 no. 71   12                                     0.70                                    6.37